Enthalpies of isomers (computed, isolated molecules, 298.15 K)

C10H15F3N4O2S2 (±1.3 kJ/mol):

isomer,ΔH relative to the lowest isomer listed (kJ/mol)
O=C(N[C@@]1(O)CN(C(F)(F)F)[C@@H]2SCS[C@@H]21)[C@H]1CNCN1,0
O=C(N[C@@]1(O)CN(C(F)(F)F)[C@H]2SCS[C@@H]21)[C@@H]1CNCN1,42
O=C(N[C@@]1(O)CN(C(F)(F)F)[C@@H]2SCS[C@H]21)[C@@H]1CNCN1,43
O=C(N[C@@]1(O)CN(C(F)(F)F)[C@@H]2SCS[C@H]21)[C@H]1CNCN1,38

C5H14N2OSi (±1.7 kJ/mol):

isomer,ΔH relative to the lowest isomer listed (kJ/mol)
CN(C)CC(=N)OC[SiH3],107
CN(C[SiH3])C(=O)CCN,16
CN(CCN)C(=O)C[SiH3],0
C[Si](C)(C)[C@@H](CN)N=O,108

C10H15F3O2 (±1 kJ/mol):

isomer,ΔH relative to the lowest isomer listed (kJ/mol)
CCO[C@@H]1CC[C@@H]2[C@H]1CO[C@H]2C(F)(F)F,0
CCO[C@@H]1CC[C@@H]2[C@H]1CO[C@@H]2C(F)(F)F,10
CCO[C@@H]1CC[C@@H]2[C@@H]1CO[C@H]2C(F)(F)F,44
CCO[C@@H]1CC[C@H]2[C@@H]1CO[C@@H]2C(F)(F)F,3

C12H13NO4 (±1.1 kJ/mol):

isomer,ΔH relative to the lowest isomer listed (kJ/mol)
C=C[C@@H](O/C=C/OC)c1ccc([N+](=O)[O-])cc1,4
C=C[C@@H](O/C=C\OC)c1ccc([N+](=O)[O-])cc1,0

C13H14N2 (±1 kJ/mol):

isomer,ΔH relative to the lowest isomer listed (kJ/mol)
C=C(C)/C(Cc1ccc(C#N)cc1)=N\C,5
C=C(C)/C(Cc1ccc(C#N)cc1)=N/C,0

C12H17FSi (±1 kJ/mol):

isomer,ΔH relative to the lowest isomer listed (kJ/mol)
C[Si](C)(C)C/C=C/c1ccc(F)cc1,0
C[Si](C)(C)C/C=C\c1ccc(F)cc1,7

C11H21FN2O2 (±1.1 kJ/mol):

isomer,ΔH relative to the lowest isomer listed (kJ/mol)
CN[C@@]12CCO[C@@H]1C[C@H](F)[C@H]2N(C)CCO,0
CN[C@@]12CCO[C@@H]1C[C@@H](F)[C@@H]2N(C)CCO,2
CN[C@@]12CCO[C@@H]1C[C@@H](F)[C@H]2N(C)CCO,12
CN[C@@]12CCO[C@@H]1C[C@H](F)[C@@H]2N(C)CCO,4

C11H16 (±2 kJ/mol):

isomer,ΔH relative to the lowest isomer listed (kJ/mol)
C(=C/C1CC1)/C=C/C1CCC1,67
CC/C=C/C=C/C=C/C1CC1,24
C(=CC1CCC1)=CC1CCC1,122
C#CC/C=C/C=C/C(C)(C)C,56
C=C(C)/C=C/C=C/C1CCC1,10
C=CC/C=C/C=C/C=C/CC,0